**Conformers, calculated (isolated molecules, atoms numbered as in the SMILES, hydrogens last, machine-learned potential, ±0.4 kJ/mol)**

**CSN1CCO[C@@H](c2ccccc2)C1**

conformer: shape | ΔE (kJ/mol)
1: C1-S2-N3-C4 117°; O6-C7-C8-C9 -154°; S2 on N3 equatorial; C8 on C7 equatorial | 0.00
2: C1-S2-N3-C4 -117°; O6-C7-C8-C9 -152°; S2 on N3 axial; C8 on C7 equatorial | 3.70
3: C1-S2-N3-C4 122°; O6-C7-C8-C9 136°; S2 on N3 equatorial; C8 on C7 equatorial | 6.82
4: C1-S2-N3-C4 74°; O6-C7-C8-C9 -149°; S2 on N3 axial; C8 on C7 equatorial | 9.28

**CC(C)OC(=O)Cc1ccc(Cl)cc1**

1: C1-C2-O4-C5 -79°; C2-O4-C5-O6 -4°; O4-C5-C7-C8 -83°; C5-C7-C8-C9 97° | 0.00
2: C1-C2-O4-C5 158°; C2-O4-C5-O6 -5°; O4-C5-C7-C8 -82°; C5-C7-C8-C9 90° | 0.10
3: C1-C2-O4-C5 -83°; C2-O4-C5-O6 2°; O4-C5-C7-C8 81°; C5-C7-C8-C9 81° | 0.82
4: C1-C2-O4-C5 156°; C2-O4-C5-O6 2°; O4-C5-C7-C8 91°; C5-C7-C8-C9 79° | 0.98